# Calculated bond dissociation enthalpies of COC(=O)c1oc(C(F)(F)F)cc1O (isolated molecules, 298.15 K, from a machine-learned potential, ±0.6 kcal/mol)

bond: radicals formed | bond dissociation enthalpy (kcal/mol)
C-O: methyl radical, [CH3] + [O]C(=O)c1oc(C(F)(F)F)cc1O | 92.7
O-H: COC(=O)c1oc(C(F)(F)F)cc1[O] + hydrogen atom, [H] | 93.1
C-H: [CH2]OC(=O)c1oc(C(F)(F)F)cc1O + hydrogen atom, [H] | 99.9
C-O: methoxy radical, C[O] + O=[C]c1oc(C(F)(F)F)cc1O | 102.5
C-C: COC(=O)c1o[c]cc1O + F[C](F)F | 113.6
C-F: COC(=O)c1oc([C](F)F)cc1O + fluorine atom, [F] | 115.9
C-C: CO[C]=O + Oc1[c]oc(C(F)(F)F)c1 | 122.0
C-O: COC(=O)c1[c]cc(C(F)(F)F)o1 + hydroxyl radical, [OH] | 122.2
C-H: COC(=O)c1oc(C(F)(F)F)[c]c1O + hydrogen atom, [H] | 122.6